## Calculated dissociation curves (gas phase, molecules kept rigid in the shapes that they have in contact, zero with the same shapes far apart, ±0.1 kcal/mol)

### C=C and FC(F)F, C···C

distance (Å): interaction energy (kcal/mol)
3.15: -0.9
3.35: -1.9
3.55: -2.1
3.75: -2.0
3.95: -1.7
4.25: -1.3
4.55: -1.0
5.05: -0.6
5.55: -0.4
6.55: -0.2
7.55: -0.1
9.55: 0.0

### OCC(F)CO and OC=O, O···H

1.39: -3.8
1.59: -9.9
1.79: -11.3
1.99: -10.6
2.19: -9.2
2.49: -7.0
2.79: -5.1
3.29: -3.0
3.79: -1.8
4.79: -0.7
5.79: -0.4
7.79: -0.1

### N#CCC=C=O and Fc1ccccc1, C···C

2.96: -3.3
3.16: -5.3
3.36: -5.8
3.56: -5.5
3.76: -4.9
4.06: -3.9
4.36: -3.0
4.86: -1.9
5.36: -1.2
6.36: -0.6
7.36: -0.3
9.36: -0.1

### CN(CN)N=O and Nc1ccccc1, N···N

2.75: -5.0
2.95: -8.9
3.15: -9.8
3.35: -9.3
3.55: -8.2
3.85: -6.5
4.15: -5.0
4.65: -3.2
5.15: -2.1
6.15: -1.0
7.15: -0.5
9.15: -0.2